**Conformers of CCO[C@@]1(C(=O)CC(=O)c2ccoc2)CCCN[C@@H](C=O)C1 (calculated, isolated molecules, atoms numbered as in the SMILES, hydrogens last, machine-learned potential, ±0.1 kcal/mol)**

conformer: shape | energy above the lowest (kcal/mol)
1: C1-C2-O3-C4 164°; C2-O3-C4-C5 -62°; O3-C4-C5-O6 136°; C4-C5-C7-C8 -112°; C5-C7-C8-O9 94° | 0.00
2: C1-C2-O3-C4 -176°; C2-O3-C4-C5 -165°; O3-C4-C5-O6 -176°; C4-C5-C7-C8 62°; C5-C7-C8-O9 36° | 0.76
3: C1-C2-O3-C4 162°; C2-O3-C4-C5 -69°; O3-C4-C5-O6 106°; C4-C5-C7-C8 -90°; C5-C7-C8-O9 -9° | 2.05
4: C1-C2-O3-C4 169°; C2-O3-C4-C5 -70°; O3-C4-C5-O6 141°; C4-C5-C7-C8 119°; C5-C7-C8-O9 -101° | 2.08
5: C1-C2-O3-C4 -158°; C2-O3-C4-C5 70°; O3-C4-C5-O6 7°; C4-C5-C7-C8 76°; C5-C7-C8-O9 -127° | 2.38